Heats of reaction (computed, gas phase, 298.15 K, ±0.02 to 0.05 eV):

| reaction | ΔH (eV) |
| --- | --- |
| CCc1cccc2cc(Cc3ccccc3)[nH]c12 + ClCl (chlorine) → CC(Cl)c1cccc2cc(Cc3ccccc3)[nH]c12 + Cl (hydrogen chloride) | -1.372 |
| CCc1cccc2cc(Cc3ccccc3)[nH]c12 + O[N+](=O)[O-] (nitric acid) → CCc1c([N+](=O)[O-])ccc2cc(Cc3ccccc3)[nH]c12 + O (water) | -1.327 |
| CCc1cccc2cc(Cc3ccccc3)[nH]c12 + C (methane) → CC (ethane) + Cc1cccc2cc(Cc3ccccc3)[nH]c12 | 0.108 |
| CCc1cccc2cc(Cc3ccccc3)[nH]c12 + ClCl (chlorine) → CCc1cccc2cc(Cc3ccccc3Cl)[nH]c12 + Cl (hydrogen chloride) | -1.306 |
| COC(CN)(OC)C(F)(F)F + ClCl (chlorine) → COC(CN)(OCCl)C(F)(F)F + Cl (hydrogen chloride) | -1.282 |
| COC(CN)(OC)C(F)(F)F + C (methane) → COC(C)(CN)OC + FC(F)F (fluoroform) | 0.057 |
| COC(CN)(OC)C(F)(F)F + C (methane) → CN (methylamine) + COC(C)(OC)C(F)(F)F | 0.137 |
| COC(CN)(OC)C(F)(F)F + ClCl (chlorine) → COC(OC)(C(N)Cl)C(F)(F)F + Cl (hydrogen chloride) | -1.261 |
| COC(CCN)=NCC(C)=O + C (methane) → CC (ethane) + COC(CCN)=NCC=O | 0.472 |
| COC(CCN)=NCC(C)=O + C#N (hydrogen cyanide) → COC(CCN)=NCC(C)(O)C#N | -0.563 |
| COC(CCN)=NCC(C)=O + [H][H] (hydrogen) → COC(CCN)NCC(C)=O | -0.570 |
| COC(CCN)=NCC(C)=O + O (water) → COC(CCN)=NCC(C)(O)O | -0.330 |
| NCC#Cc1ccc(F)cc1 + C (methane) → CC#Cc1ccc(F)cc1 + CN (methylamine) | 0.130 |
| NCC#Cc1ccc(F)cc1 + [H][H] (hydrogen) → NCC=Cc1ccc(F)cc1 | -1.732 |
| NCC#Cc1ccc(F)cc1 + O[N+](=O)[O-] (nitric acid) → NCC#Cc1ccc(F)cc1[N+](=O)[O-] + O (water) | -1.094 |
| NCC#Cc1ccc(F)cc1 + C (methane) → C#CCN (aminomethylacetylene) + Cc1ccc(F)cc1 | 0.342 |
| CCc1n[nH]nc1Br + C (methane) → CC (ethane) + Cc1n[nH]nc1Br | 0.109 |
| CCc1n[nH]nc1Br + Cl (hydrogen chloride) → CCc1n[nH]nc1Cl + Br (hydrogen bromide) | 0.049 |
| CCc1n[nH]nc1Br + ClCl (chlorine) → ClCCc1n[nH]nc1Br + Cl (hydrogen chloride) | -1.213 |
| CCc1n[nH]nc1Br + ClCl (chlorine) → CC(Cl)c1n[nH]nc1Br + Cl (hydrogen chloride) | -1.222 |
| ClCC1CSCS1 + C (methane) → CC1CSCS1 + CCl (chloromethane) | 0.250 |
| ClCC1CSCS1 + ClCl (chlorine) → ClCC1CSC(Cl)S1 + Cl (hydrogen chloride) | -1.195 |
| ClCC1CSCS1 + ClCl (chlorine) → ClCC1(Cl)CSCS1 + Cl (hydrogen chloride) | -1.157 |
| ClCC1CSCS1 → C=C1CSCS1 + Cl (hydrogen chloride) | 0.612 |
| C#CCC(O)=CC(=O)CSC + C#N (hydrogen cyanide) → C#CCC(O)=CC(O)(C#N)CSC | 0.030 |
| C#CCC(O)=CC(=O)CSC + O (water) → C#CCC(O)C(O)C(=O)CSC | 0.214 |
| C#CCC(O)=CC(=O)CSC + ClCl (chlorine) → C#CCC(O)=CC(=O)C(Cl)SC + Cl (hydrogen chloride) | -1.119 |
| C#CCC(O)=CC(=O)CSC + [H][H] (hydrogen) → C#CCC(O)CC(=O)CSC | -0.673 |
| C#Cc1ccc(N(C)C)o1 + ClCl (chlorine) → C#Cc1oc(N(C)C)cc1Cl + Cl (hydrogen chloride) | -1.160 |
| C#Cc1ccc(N(C)C)o1 + O[N+](=O)[O-] (nitric acid) → C#Cc1cc([N+](=O)[O-])c(N(C)C)o1 + O (water) | -1.168 |
| C#Cc1ccc(N(C)C)o1 + ClCl (chlorine) → C#Cc1cc(Cl)c(N(C)C)o1 + Cl (hydrogen chloride) | -1.044 |
| C#Cc1ccc(N(C)C)o1 + O[N+](=O)[O-] (nitric acid) → C#Cc1oc(N(C)C)cc1[N+](=O)[O-] + O (water) | -1.143 |